## Computed isomers (gas phase, 298.15 K, ±1 kJ/mol)

### C8H17NO2S3

| isomer | relative enthalpy (kJ/mol) |
| --- | --- |
| C[C@H]1CCSC[C@H](SCS(N)(=O)=O)C1 | 0 |
| C[C@H]1CCSC[C@@H](SCS(N)(=O)=O)C1 | 2 |

### C12H24N2Si

| isomer | relative enthalpy (kJ/mol) |
| --- | --- |
| C#C[C@]1([Si](C)(C)CNC)CCC[C@H]1NC | 6 |
| C#C[C@]1([Si](C)(C)CNC)CCC[C@@H]1NC | 0 |

### C7H10BrN

| isomer | relative enthalpy (kJ/mol) |
| --- | --- |
| C#CC/C=C/N(C)CBr | 50 |
| C=CC(C=C)N/C=C\Br | 0 |
| CC#CCN(C)/C=C/Br | 66 |

### C6H6F4O

| isomer | relative enthalpy (kJ/mol) |
| --- | --- |
| F[C@H]1C[C@@H]1/C=C/OC(F)(F)F | 4 |
| F[C@H]1C[C@H]1/C=C/OC(F)(F)F | 10 |
| F[C@H]1C[C@@H]1/C=C\OC(F)(F)F | 5 |
| F[C@H]1C[C@H]1/C=C\OC(F)(F)F | 0 |

### C10H10ClF3O2

| isomer | relative enthalpy (kJ/mol) |
| --- | --- |
| O[C@@H](Cc1ccc(Cl)cc1)[C@@H](O)C(F)(F)F | 0 |
| O[C@H](Cc1ccc(Cl)cc1)[C@@H](O)C(F)(F)F | 7 |

### C13H16OS

| isomer | relative enthalpy (kJ/mol) |
| --- | --- |
| Cc1ccc([C@H]2C[C@H]2/C=C/[S@@](C)=O)cc1 | 2 |
| Cc1ccc([C@H]2C[C@H]2/C=C\[S@](C)=O)cc1 | 14 |
| Cc1ccc([C@H]2C[C@@H]2/C=C/[S@](C)=O)cc1 | 0 |
| Cc1ccc([C@H]2C[C@H]2/C=C\[S@@](C)=O)cc1 | 13 |